Bond lengths and angles of CCOC(=O)[C@H](N)C(C)(C)C, calculated (isolated molecules, atoms numbered as in the SMILES, hydrogens last)

bond	length (Å)
C1-C2	1.511
C2-O3	1.442
O3-C4	1.342
C4=O5	1.208
C4-C6	1.520
C6-N7	1.457
C6-C8	1.551
C8-C9	1.527
C8-C10	1.528
C8-C11	1.528

angle	value (degrees)
C1-C2-O3	111.2
C2-O3-C4	115.7
O3-C4-O5	123.8
O3-C4-C6	112.1
O5-C4-C6	124.1
C4-C6-N7	111.3
C4-C6-C8	111.2
N7-C6-C8	110.9
C6-C8-C9	107.8
C6-C8-C10	110.9
C6-C8-C11	110.2
C9-C8-C10	109.4
C9-C8-C11	109.1
C10-C8-C11	109.4